# Calculated interaction energies (gas phase, molecules kept rigid in the shapes that they have in contact, zero with the same shapes far apart, ±0.1 kcal/mol)

## O/C=C/CS and COC=O (methyl formate), H···O

distance (Å)	energy (kcal/mol)
1.50	-3.1
1.70	-7.2
1.90	-8.1
2.10	-7.6
2.30	-6.7
2.60	-5.2
2.90	-3.9
3.40	-2.5
3.90	-1.6
4.90	-0.8
5.90	-0.4
7.90	-0.2

## COC[P@@H]CCl and CF (fluoromethane), Cl···C

distance (Å)	energy (kcal/mol)
3.19	-2.2
3.39	-3.2
3.59	-3.4
3.79	-3.3
3.99	-3.0
4.29	-2.6
4.59	-2.2
5.09	-1.7
5.59	-1.3
6.59	-0.6
7.59	-0.3
9.59	-0.1

## C=C(C)CC#N and CNC (dimethylamine), C···N

distance (Å)	energy (kcal/mol)
2.78	-3.1
2.98	-5.0
3.18	-5.4
3.38	-5.2
3.58	-4.7
3.88	-3.7
4.18	-2.9
4.68	-1.9
5.18	-1.3
6.18	-0.6
7.18	-0.3
9.18	-0.1

## N/C=C/CC=O and C#N (hydrogen cyanide), O···H

distance (Å)	energy (kcal/mol)
1.61	-2.4
1.81	-5.4
2.01	-6.0
2.21	-5.7
2.41	-5.0
2.71	-4.0
3.01	-3.1
3.51	-2.1
4.01	-1.5
5.01	-0.8
6.01	-0.5
8.01	-0.2

## C/[N+]([O-])=C/CF and CNC(C)=O (N-methylacetamide), C···O

distance (Å)	energy (kcal/mol)
2.71	-3.9
2.91	-7.6
3.11	-8.4
3.31	-8.0
3.51	-7.0
3.81	-5.5
4.11	-4.2
4.61	-2.7
5.11	-1.7
6.11	-0.8
7.11	-0.5
9.11	-0.2

## C/C=C/[S@@](C)=O and ClC(Cl)Cl (chloroform), O···Cl

distance (Å)	energy (kcal/mol)
2.56	-2.1
2.76	-3.7
2.96	-4.0
3.16	-3.8
3.36	-3.4
3.66	-2.7
3.96	-2.0
4.46	-1.3
4.96	-0.8
5.96	-0.3
6.96	-0.1
8.96	-0.1